Conformers, calculated (gas phase, atoms numbered as in the SMILES, hydrogens last, from a machine-learned potential, ±0.4 kJ/mol)

**C/C=C/CCF**

| conformer | shape | ΔE (kJ/mol) |
| --- | --- | --- |
| 1 | C2-C3-C4-C5 -115°; C3-C4-C5-F6 -177° | 0.0 |
| 2 | C2-C3-C4-C5 -1°; C3-C4-C5-F6 -180° | 3.6 |

**C/C=C\CCF**

| conformer | shape | ΔE (kJ/mol) |
| --- | --- | --- |
| 1 | C2-C3-C4-C5 -106°; C3-C4-C5-F6 -176° | 0.0 |
| 2 | C2-C3-C4-C5 98°; C3-C4-C5-F6 -67° | 1.3 |
| 3 | C2-C3-C4-C5 5°; C3-C4-C5-F6 177° | 14.9 |